Computed bonds broken and formed (gas phase, 298.15 K, bond dissociation enthalpies in kJ/mol, ±2 kJ/mol)

CC(CBr)C(F)(F)F + N → CC(N)C(F)(F)F + CBr: ΔH 30.8 kJ/mol
  broken: C-C in CC(CBr)C(F)(F)F 372.6, N-H in N 448.6
  formed: C-N in CC(N)C(F)(F)F 369.5, C-H in CBr 420.9

CN(C)C(C)(C)C[N+](=O)[O-] + C → C[N+](=O)[O-] + CN(C)C(C)(C)C: ΔH 17.1 kJ/mol
  broken: N-C in CN(C)C(C)(C)C[N+](=O)[O-] 256.3, C-H in C 438.0
  formed: N-C in C[N+](=O)[O-] 253.2, C-H in CN(C)C(C)(C)C 424.0